Calculated reaction thermochemistry (isolated molecules, 298.15 K, from a machine-learned potential, ±3 kJ/mol)

| reaction | heat of reaction (kJ/mol) | ΔG (kJ/mol) | log10 K |
| --- | --- | --- | --- |
| CC(C)C1([Si](C)(C)C)CCNC(CO)(C(=O)OCCN)C1 ⇌ CC(C)C1([Si](C)(C)C)CCNC(C=O)(C(=O)OCCN)C1 + [H][H] | 99.3 | 60.5 | -10.6 |
| CC(C)C1([Si](C)(C)C)CCNC(CO)(C(=O)OCCN)C1 + ClCl ⇌ CC(C)C1([Si](C)(C)C)CC(Cl)NC(CO)(C(=O)OCCN)C1 + Cl | -121.2 | -119.9 | 21.0 |
| CC(C)(C)COCOCF + ClCl ⇌ CC(C)(C)C(Cl)OCOCF + Cl | -139.4 | -135.5 | 23.7 |
| CC(C)(C)COCOCF + C ⇌ CC + CC(C)COCOCF | 23.1 | 17.0 | -3.0 |
| CC(C)(C)COCOCF + ClCl ⇌ CC(C)(C)COC(Cl)OCF + Cl | -130.8 | -128.0 | 22.4 |
| COC(=O)C1CC(CN)CCC1=O + CO ⇌ COC(=O)C1CC(CN)CCC1(O)OC | -60.1 | -1.6 | 0.3 |
| COC(=O)C1CC(CN)CCC1=O + O ⇌ COC(=O)C1CC(CN)CCC1(O)O | -38.8 | 14.3 | -2.5 |
| COC(=O)C1CC(CN)CCC1=O + C ⇌ CC1CC(CN)CCC1=O + COC=O | 30.7 | 22.1 | -3.9 |
| COC(=O)C1CC(CN)CCC1=O + NO ⇌ COC(=O)C1CC(CN)CCC1=NO + O | -43.7 | -35.7 | 6.3 |
| COC(=O)CCC(=O)NCCl + C ⇌ CCC(=O)NCCl + COC(C)=O | 22.5 | 5.7 | -1.0 |
| COC(=O)CCC(=O)NCCl + O ⇌ COC(=O)CCC(=O)O + NCCl | 13.7 | 5.4 | -1.0 |
| COC(=O)CCC(=O)NCCl + C ⇌ CC(=O)NCCl + CCC(=O)OC | 26.6 | 12.7 | -2.2 |
| COC(=O)CCC(=O)NCCl + O ⇌ CO + O=C(O)CCC(=O)NCCl | 28.7 | 20.4 | -3.6 |